**Computed conformers (isolated molecules, atoms numbered as in the SMILES, hydrogens last, from a machine-learned potential, ±0.004 eV)**

C[C@@H]1CNC[C@@H](N)C[C@H]1[C@H](C)c1nccnn1

conformer  shape                                                       energy above the lowest (eV)
1          C5-C6-N7-H28 -177°; C8-C9-C10-C11 52°; C9-C10-C12-N13 -77°  0.000
2          C5-C6-N7-H28 -176°; C8-C9-C10-C11 50°; C9-C10-C12-N13 96°   0.079
3          C5-C6-N7-H28 -61°; C8-C9-C10-C11 -51°; C9-C10-C12-N13 74°   0.081
4          C5-C6-N7-H28 -62°; C8-C9-C10-C11 -179°; C9-C10-C12-N13 77°  0.088
5          C5-C6-N7-H28 -48°; C8-C9-C10-C11 -163°; C9-C10-C12-N13 88°  0.130

C[C@@H]1CNC[C@H](N)C[C@@H]1[C@@H](C)c1nccnn1

conformer  shape                                                       energy above the lowest (eV)
1          C5-C6-N7-H28 -67°; C8-C9-C10-C11 64°; C9-C10-C12-N13 125°   0.000
2          C5-C6-N7-H28 -176°; C8-C9-C10-C11 70°; C9-C10-C12-N13 118°  0.003
3          C5-C6-N7-H28 -62°; C8-C9-C10-C11 64°; C9-C10-C12-N13 -57°   0.026
4          C5-C6-N7-H28 -68°; C8-C9-C10-C11 -44°; C9-C10-C12-N13 84°   0.057
5          C5-C6-N7-H28 -67°; C8-C9-C10-C11 170°; C9-C10-C12-N13 67°   0.106

CS[C@@]1(CNCS(N)(=O)=O)C[C@@]1(C)COCO[C@@H](C)[Si](C)(C)C

conformer  shape                                                                                     energy above the lowest (eV)
1          C1-S2-C3-C4 -97°; S2-C3-C4-N5 56°; C3-C4-N5-C6 165°; C4-N5-C6-S7 70°; N5-C6-S7-N8 54°     0.000
2          C1-S2-C3-C4 71°; S2-C3-C4-N5 49°; C3-C4-N5-C6 54°; C4-N5-C6-S7 83°; N5-C6-S7-N8 54°       0.001
3          C1-S2-C3-C4 62°; S2-C3-C4-N5 119°; C3-C4-N5-C6 -73°; C4-N5-C6-S7 -79°; N5-C6-S7-N8 -177°  0.193
4          C1-S2-C3-C4 89°; S2-C3-C4-N5 -59°; C3-C4-N5-C6 -64°; C4-N5-C6-S7 -169°; N5-C6-S7-N8 -52°  0.206
5          C1-S2-C3-C4 89°; S2-C3-C4-N5 -64°; C3-C4-N5-C6 -174°; C4-N5-C6-S7 169°; N5-C6-S7-N8 -65°  0.309

CS[C@@]1(CNCS(N)(=O)=O)C[C@]1(C)COCO[C@H](C)[Si](C)(C)C

conformer  shape                                                                                      energy above the lowest (eV)
1          C1-S2-C3-C4 72°; S2-C3-C4-N5 72°; C3-C4-N5-C6 -150°; C4-N5-C6-S7 74°; N5-C6-S7-N8 52°      0.000
2          C1-S2-C3-C4 -129°; S2-C3-C4-N5 -50°; C3-C4-N5-C6 -75°; C4-N5-C6-S7 -77°; N5-C6-S7-N8 -61°  0.111
3          C1-S2-C3-C4 82°; S2-C3-C4-N5 -64°; C3-C4-N5-C6 -72°; C4-N5-C6-S7 -179°; N5-C6-S7-N8 173°   0.248
4          C1-S2-C3-C4 69°; S2-C3-C4-N5 76°; C3-C4-N5-C6 -84°; C4-N5-C6-S7 -67°; N5-C6-S7-N8 -168°    0.294
5          C1-S2-C3-C4 74°; S2-C3-C4-N5 66°; C3-C4-N5-C6 -172°; C4-N5-C6-S7 -153°; N5-C6-S7-N8 -51°   0.332

CC#CCC(=O)[C@@H](O)c1ccc(C#N)cc1

conformer  shape                                                                                                    energy above the lowest (eV)
1          C3-C4-C5-O6 131°; C4-C5-C7-O8 179°; C5-C7-O8-H23 -1°; C5-C7-C9-C10 93°; hydrogen bond O8-H···O6 1.97 Å   0.000
2          C3-C4-C5-O6 131°; C4-C5-C7-O8 178°; C5-C7-O8-H23 -1°; C5-C7-C9-C10 -87°; hydrogen bond O8-H···O6 1.97 Å  0.000
3          C3-C4-C5-O6 130°; C4-C5-C7-O8 178°; C5-C7-O8-H23 -1°; C5-C7-C9-C10 93°; hydrogen bond O8-H···O6 1.97 Å   0.000
4          C3-C4-C5-O6 131°; C4-C5-C7-O8 179°; C5-C7-O8-H23 -2°; C5-C7-C9-C10 -83°; hydrogen bond O8-H···O6 1.97 Å  0.001

N#CC/C=N/CS

conformer  shape                                                    energy above the lowest (eV)
1          C2-C3-C4-N5 -130°; C4-N5-C6-S7 110°; N5-C6-S7-H13 63°    0.000
2          C2-C3-C4-N5 132°; C4-N5-C6-S7 111°; N5-C6-S7-H13 63°     0.013
3          C2-C3-C4-N5 -2°; C4-N5-C6-S7 109°; N5-C6-S7-H13 60°      0.044
4          C2-C3-C4-N5 129°; C4-N5-C6-S7 -112°; N5-C6-S7-H13 -175°  0.079